## Geometry (computed, isolated molecules, Å, at the energy minimum)

16
C5H6N2O2S
S 0.0795 -0.4221 1.4617
H -2.3335 0.9557 1.3675
O 0.1320 1.1641 -0.6483
N -2.7768 3.1160 -0.8841
H 2.1930 -1.4429 1.3529
H -1.2578 2.2915 1.7466
C -2.2539 2.4668 -0.0849
C 1.2383 -2.0404 -0.4502
C -1.6116 1.6499 0.9383
N 0.8348 -1.5445 -1.6420
H 0.5398 -2.1942 -2.3477
O 1.3513 -3.2246 -0.2070
C -0.4152 0.8812 0.3888
C 1.5619 -0.9860 0.5971
H 2.0473 -0.1109 0.1695
H 0.6709 -0.5597 -1.7583
SMILES: N#CCC(=O)SCC(N)=O

12
C4H4ClNOS
C -0.2565 -0.0078 0.1666
O -0.4158 -1.1420 0.5186
H -0.8330 2.0513 0.4677
S 1.2180 0.5983 -0.6222
H 1.8311 -1.5853 0.0592
C -1.3089 1.0844 0.3070
Cl 1.6347 -1.8462 -2.2664
C 2.0783 -0.9607 -0.7930
C -2.2473 0.8064 1.3880
H 3.1399 -0.7457 -0.8344
H -1.8487 1.1388 -0.6397
N -2.9919 0.6084 2.2485
SMILES: N#CCC(=O)SCCl

15
C5H6BrNOS
C -0.2096 0.1324 1.0563
Br 0.0872 1.9638 -3.5960
H 2.4153 1.3799 -2.9525
O -0.2408 -0.7191 -1.1865
S 1.3833 1.3329 -0.8332
H -1.8445 -1.2576 0.8221
C 0.1952 0.0792 -0.3981
C -1.3866 -1.0691 2.8523
H 1.3136 -0.0289 -2.7731
N -1.7031 -0.9926 3.9614
H -0.8344 1.0164 1.1951
C 1.4575 1.0298 -2.5875
H 0.6768 0.2748 1.6753
H -0.3424 -2.0111 1.3109
C -0.9676 -1.1310 1.4535
SMILES: N#CCCC(=O)SCBr